# Enthalpies of isomers of C16H19BN2O2 (computed, isolated molecules, 298.15 K, from a machine-learned potential, ±1.3 kJ/mol)

| isomer | ΔH relative to the lowest isomer listed (kJ/mol) |
| --- | --- |
| OB(O)[C@@H]1CCC[C@H](/C=N/c2ccc3ncccc3c2)C1 | 0 |
| OB(O)[C@@H]1CCC[C@@H](/C=N/c2ccc3ncccc3c2)C1 | 2 |
| OB(O)[C@@H]1CCC[C@H](/C=N\c2ccc3ncccc3c2)C1 | 9 |
| OB(O)[C@@H]1CCC[C@@H](/C=N\c2ccc3ncccc3c2)C1 | 16 |